Calculated forces (kJ/mol/nm, ±9) and positions (nm), distorted molecules. Atoms in the order of the SMILES, hydrogens last

**C=C(S)CO/C=C\c1ccccc1**

Energy above the relaxed shape: 628.4 kJ/mol

{"atoms": ["C", "C", "S", "C", "O", "C", "C", "C", "C", "C", "C", "C", "C", "H", "H", "H", "H", "H", "H", "H", "H", "H", "H", "H", "H"],
 "forces": [[-5818.0, -3451.0, 4620.0], [1289.0, -2964.0, -6675.0], [1461.0, 1352.0, -794.0], [2953.0, 2994.0, 1071.0], [-15224.0, 14088.0, -129.0], [17118.0, -16019.0, -1758.0], [-3345.0, 5648.0, -1419.0], [-4828.0, 1448.0, 2685.0], [4773.0, -1541.0, -1354.0], [-6366.0, 2924.0, 3367.0], [2408.0, 2054.0, -3378.0], [1354.0, 2302.0, 177.0], [-1640.0, -5406.0, 1731.0], [3441.0, 2475.0, -214.0], [-194.0, 757.0, 1022.0], [-175.0, -352.0, 767.0], [-1517.0, 1405.0, 1209.0], [-1517.0, -2006.0, 643.0], [-536.0, -156.0, 563.0], [5163.0, -2702.0, -1535.0], [-1455.0, 1230.0, -170.0], [1197.0, -2580.0, 218.0], [305.0, -868.0, 137.0], [715.0, -1251.0, -567.0], [441.0, 620.0, -218.0]],
 "positions": [[0.0362, 0.1696, -0.3944], [-0.0309, 0.163, -0.2583], [-0.176, 0.0524, -0.2258], [0.0218, 0.237, -0.1497], [0.0521, 0.1675, -0.0185], [0.1299, 0.0899, -0.0265], [0.1502, -0.0341, 0.0383], [0.0586, -0.092, 0.1198], [0.061, -0.2268, 0.1583], [-0.0135, -0.2968, 0.2406], [-0.1381, -0.2266, 0.3036], [-0.1549, -0.0953, 0.2535], [-0.0528, -0.0133, 0.1696], [0.1187, 0.2233, -0.4012], [0.0082, 0.1056, -0.4813], [-0.1364, 0.0453, -0.1005], [-0.0506, 0.3067, -0.1263], [0.1148, 0.307, -0.1793], [0.2144, 0.1081, -0.1011], [0.2313, -0.0816, 0.0195], [0.1571, -0.2872, 0.1327], [-0.0082, -0.3896, 0.2819], [-0.2157, -0.2571, 0.3715], [-0.2345, -0.0259, 0.296], [-0.085, 0.0858, 0.1496]]}

**C/N=C(/COc1ccccc1)OC(F)(F)F**

Energy above the relaxed shape: 456.5 kJ/mol

{"atoms": ["C", "N", "C", "C", "O", "C", "C", "C", "C", "C", "C", "O", "C", "F", "F", "F", "H", "H", "H", "H", "H", "H", "H", "H", "H", "H"],
 "forces": [[5013.0, -4427.0, 218.0], [4102.0, 3846.0, -191.0], [-11057.0, -1995.0, -176.0], [-25.0, -3659.0, 4420.0], [998.0, -1824.0, -1537.0], [-4292.0, 4509.0, 791.0], [6488.0, -3434.0, -418.0], [307.0, -2084.0, -128.0], [-2489.0, 4164.0, 1835.0], [3726.0, -9021.0, -8041.0], [-3119.0, -1973.0, -2460.0], [4849.0, 3671.0, -3818.0], [109.0, -1884.0, 2161.0], [-991.0, -1103.0, -881.0], [-4.0, 1466.0, 2693.0], [-2853.0, -874.0, 271.0], [-39.0, 423.0, 901.0], [264.0, -256.0, -2166.0], [-487.0, 2137.0, -235.0], [910.0, 2689.0, -435.0], [271.0, 244.0, -1929.0], [-1020.0, 1833.0, 1366.0], [-583.0, 890.0, 112.0], [1420.0, -452.0, 771.0], [-3023.0, 6513.0, 5576.0], [1526.0, 601.0, 1304.0]],
 "positions": [[0.4238, -0.0687, -0.0046], [0.3161, 0.0082, 0.0035], [0.2155, -0.0396, 0.0348], [0.0843, 0.0471, 0.0351], [-0.0015, 0.0205, -0.0673], [-0.1272, 0.0574, -0.0578], [-0.2299, 0.0312, -0.1607], [-0.3498, 0.0905, -0.172], [-0.3839, 0.1692, -0.0688], [-0.2969, 0.2201, 0.037], [-0.1628, 0.1661, 0.0398], [0.1807, -0.1845, 0.0248], [0.1126, -0.2426, 0.1114], [0.1467, -0.3713, 0.1141], [0.1423, -0.2054, 0.2321], [-0.0118, -0.2193, 0.0888], [0.5148, -0.0265, 0.0353], [0.4563, -0.0712, -0.1034], [0.4223, -0.1822, 0.0264], [0.1069, 0.1453, 0.0516], [0.0387, 0.0203, 0.1418], [-0.1913, -0.0519, -0.2363], [-0.4102, 0.0421, -0.2479], [-0.488, 0.2151, -0.0819], [-0.3318, 0.2879, 0.088], [-0.1078, 0.1844, 0.1249]]}

**C#CC[C@@](N)(O)CC#CC**

Energy above the relaxed shape: 24.2 kJ/mol

{"atoms": ["C", "C", "C", "C", "N", "O", "C", "C", "C", "C", "H", "H", "H", "H", "H", "H", "H", "H", "H", "H", "H"],
 "forces": [[63.0, -1422.0, 3767.0], [-24.0, 645.0, -2683.0], [218.0, 759.0, 814.0], [2203.0, 13.0, -936.0], [-1211.0, 91.0, -250.0], [-177.0, 124.0, 477.0], [-930.0, -760.0, -197.0], [2025.0, 801.0, -397.0], [-224.0, -416.0, 50.0], [-931.0, 333.0, -416.0], [-89.0, 638.0, -1656.0], [-232.0, -498.0, -175.0], [-353.0, 56.0, 136.0], [-145.0, 297.0, -184.0], [31.0, -605.0, 1066.0], [-11.0, -13.0, -31.0], [-327.0, 493.0, 85.0], [-49.0, -178.0, -81.0], [123.0, -281.0, -18.0], [190.0, -154.0, 327.0], [-149.0, 75.0, 301.0]],
 "positions": [[-0.0206, -0.234, 0.3043], [-0.0136, -0.1845, 0.1969], [-0.0163, -0.1349, 0.0579], [-0.1046, -0.007, 0.0479], [-0.2345, -0.0365, 0.0854], [-0.0476, 0.0962, 0.1271], [-0.1037, 0.0409, -0.0975], [0.0247, 0.0802, -0.1463], [0.136, 0.1191, -0.1773], [0.2727, 0.1599, -0.2192], [-0.0186, -0.275, 0.4079], [-0.0561, -0.2084, -0.0094], [0.0861, -0.112, 0.0244], [-0.2911, 0.0465, 0.0877], [-0.2364, -0.0723, 0.1774], [0.0354, 0.1232, 0.0864], [-0.1732, 0.1224, -0.1073], [-0.144, -0.0388, -0.1594], [0.2816, 0.2687, -0.2089], [0.3489, 0.1116, -0.1608], [0.2905, 0.1342, -0.3246]]}

**COC(=O)C/C=C/OP(=O)(OC)OC**

Energy above the relaxed shape: 31.9 kJ/mol

{"atoms": ["C", "O", "C", "O", "C", "C", "C", "O", "P", "O", "O", "C", "O", "C", "H", "H", "H", "H", "H", "H", "H", "H", "H", "H", "H", "H", "H"],
 "forces": [[569.0, 1617.0, -1577.0], [-623.0, -80.0, 965.0], [1098.0, -96.0, 223.0], [-434.0, 268.0, -552.0], [773.0, -1376.0, -1245.0], [-9.0, -2170.0, 870.0], [-1363.0, 1704.0, 818.0], [741.0, -1461.0, 51.0], [-778.0, 1097.0, -1526.0], [126.0, 187.0, -48.0], [403.0, -197.0, 440.0], [501.0, 26.0, -291.0], [-598.0, -83.0, 980.0], [1760.0, 723.0, -1340.0], [-306.0, -1121.0, 269.0], [-311.0, -304.0, 844.0], [-140.0, 39.0, 46.0], [-3.0, 555.0, 319.0], [-11.0, 197.0, -83.0], [151.0, 879.0, -504.0], [269.0, 241.0, -272.0], [1.0, -131.0, 17.0], [-207.0, 181.0, 327.0], [-109.0, 92.0, 24.0], [-562.0, -1099.0, 293.0], [-703.0, 32.0, 914.0], [-233.0, 280.0, 35.0]],
 "positions": [[0.4478, -0.3004, -0.1918], [0.3246, -0.2337, -0.2279], [0.2362, -0.2241, -0.1234], [0.262, -0.2699, -0.0143], [0.1098, -0.1504, -0.1632], [0.0202, -0.1229, -0.0516], [-0.019, -0.0018, -0.0277], [-0.1065, 0.0263, 0.0777], [-0.1831, 0.1597, 0.0916], [-0.1161, 0.2738, 0.0305], [-0.3244, 0.1249, 0.0285], [-0.4182, 0.2311, 0.006], [-0.2112, 0.1727, 0.2426], [-0.1078, 0.2162, 0.3303], [0.432, -0.3993, -0.1598], [0.5054, -0.2947, -0.2872], [0.5012, -0.2451, -0.1149], [0.0648, -0.2212, -0.2367], [0.1386, -0.0623, -0.2191], [-0.0093, -0.2087, 0.0129], [0.0048, 0.0856, -0.0845], [-0.4999, 0.1911, -0.0527], [-0.454, 0.2679, 0.1004], [-0.3679, 0.3102, -0.0493], [-0.0608, 0.3121, 0.2924], [-0.1471, 0.2342, 0.4263], [-0.0302, 0.1383, 0.3357]]}